# Computed conformers (gas phase, atoms numbered as in the SMILES, hydrogens last, ±0.004 eV)

## C[C@H](CB(O)O)[C@@H]1CO[C@H](Cl)C1

| conformer | shape | ΔE (eV) |
| --- | --- | --- |
| 1 | C1-C2-C3-B4 68°; C2-C3-B4-O5 23°; C3-B4-O5-H19 178°; C3-B4-O6-H20 -177°; C1-C2-C7-C8 -56° | 0.000 |
| 2 | C1-C2-C3-B4 -62°; C2-C3-B4-O5 -9°; C3-B4-O5-H19 -180°; C3-B4-O6-H20 178°; C1-C2-C7-C8 -57° | 0.040 |
| 3 | C1-C2-C3-B4 63°; C2-C3-B4-O5 35°; C3-B4-O5-H19 -2°; C3-B4-O6-H20 3°; C1-C2-C7-C8 62° | 0.051 |
| 4 | C1-C2-C3-B4 65°; C2-C3-B4-O5 -149°; C3-B4-O5-H19 -177°; C3-B4-O6-H20 178°; C1-C2-C7-C8 62° | 0.052 |

## C[C@H](CB(O)O)OCC(=O)Nc1nc[nH]c1CCO

| conformer | shape | ΔE (eV) |
| --- | --- | --- |
| 1 | C1-C2-C3-B4 -64°; C2-C3-B4-O5 147°; C3-B4-O5-H26 177°; C3-B4-O6-H27 -1°; C1-C2-O7-C8 -58°; hydrogen bond O6-H···O7 2.03 Å; hydrogen bond O6-H···O10 2.26 Å | 0.000 |
| 2 | C1-C2-C3-B4 177°; C2-C3-B4-O5 178°; C3-B4-O5-H26 -2°; C3-B4-O6-H27 7°; C1-C2-O7-C8 -74°; hydrogen bond O6-H···O10 1.83 Å; hydrogen bond N15-H···O19 2.11 Å | 0.010 |
| 3 | C1-C2-C3-B4 -82°; C2-C3-B4-O5 -112°; C3-B4-O5-H26 163°; C3-B4-O6-H27 179°; C1-C2-O7-C8 -67°; hydrogen bond O5-H···O19 2.09 Å | 0.272 |
| 4 | C1-C2-C3-B4 -167°; C2-C3-B4-O5 -43°; C3-B4-O5-H26 -2°; C3-B4-O6-H27 -3°; C1-C2-O7-C8 -63° | 0.323 |

## C[C@H](CB(O)O)c1c[nH]c(C(=O)CO)c1Cl

| conformer | shape | ΔE (eV) |
| --- | --- | --- |
| 1 | C1-C2-C3-B4 68°; C2-C3-B4-O5 -158°; C3-B4-O5-H23 3°; C3-B4-O6-H24 178°; C1-C2-C7-C8 -116°; hydrogen bond O14-H···O12 1.99 Å | 0.000 |
| 2 | C1-C2-C3-B4 65°; C2-C3-B4-O5 28°; C3-B4-O5-H23 -2°; C3-B4-O6-H24 3°; C1-C2-C7-C8 104°; hydrogen bond O14-H···O12 2.00 Å | 0.094 |
| 3 | C1-C2-C3-B4 176°; C2-C3-B4-O5 -47°; C3-B4-O5-H23 179°; C3-B4-O6-H24 178°; C1-C2-C7-C8 104° | 0.235 |
| 4 | C1-C2-C3-B4 175°; C2-C3-B4-O5 -40°; C3-B4-O5-H23 -179°; C3-B4-O6-H24 178°; C1-C2-C7-C8 -118° | 0.287 |
| 5 | C1-C2-C3-B4 174°; C2-C3-B4-O5 24°; C3-B4-O5-H23 3°; C3-B4-O6-H24 1°; C1-C2-C7-C8 -112° | 0.303 |